# Conformers of NC(=O)/C=C/C=C/C=C\c1cccs1 (computed, gas phase, atoms numbered as in the SMILES, hydrogens last, machine-learned potential, ±0.4 kJ/mol)

conformer	shape	relative energy (kJ/mol)
1	H15-N1-C2-O3 173°; N1-C2-C4-C5 179°; C4-C5-C6-C7 -180°; C6-C7-C8-C9 -174°; C8-C9-C10-C11 32°	0.00
2	H15-N1-C2-O3 -157°; N1-C2-C4-C5 17°; C4-C5-C6-C7 -179°; C6-C7-C8-C9 -174°; C8-C9-C10-C11 34°	5.96
3	H15-N1-C2-O3 -157°; N1-C2-C4-C5 19°; C4-C5-C6-C7 -179°; C6-C7-C8-C9 176°; C8-C9-C10-C11 -35°	6.36